Computed electron affinities of radicals (isolated molecules, 298.15 K, ±0.03 eV)

| radical | anion | electron affinity (eV) |
| --- | --- | --- |
| [CH2]S(=O)(=O)c1nc(CC)cc(SC)n1 | [CH2-]S(=O)(=O)c1nc(CC)cc(SC)n1 | 2.454 |
| [CH2]C(=O)Oc1cc(C#N)nc(CC)n1 | [CH2-]C(=O)Oc1cc(C#N)nc(CC)n1 | 2.944 |